## Vibrations, calculated (gas phase, harmonic)

### c1noc(CCC[C@@H]2CCCNCC2)n1, C11H19N3O

Vibrational wavenumbers, cm⁻¹: 5, 48, 62, 75, 102, 137, 176, 216, 261, 275, 303, 341, 355, 395, 414, 456, 489, 523, 556, 641, 655, 724, 749, 776, 800, 830, 873, 880, 905, 920, 923, 926, 952, 970, 971, 1010, 1020, 1047, 1059, 1066, 1100, 1117, 1126, 1150, 1177, 1192, 1200, 1217, 1229, 1258, 1266, 1276, 1290, 1302, 1324, 1335, 1348, 1352, 1370, 1377, 1390, 1394, 1397, 1406, 1417, 1434, 1473, 1477, 1484, 1489, 1492, 1496, 1503, 1507, 1513, 1526, 1624, 2932, 2950, 3008, 3014, 3024, 3034, 3041, 3046, 3050, 3057, 3065, 3070, 3074, 3076, 3090, 3095, 3115, 3270, 3554
Zero-point energy: 792.4 kJ/mol
Entropy at 298.15 K (vibrations below 60 cm^-1 counted as 60): 492.6 J/(mol K)
Rotational constants (GHz): 0.845, 0.481, 0.383

### c1noc(CCCc2nnc3nccnc3n2)n1, C10H9N7O

Vibrational wavenumbers, cm⁻¹: 33, 45, 55, 67, 96, 139, 182, 227, 258, 288, 329, 360, 427, 459, 488, 497, 513, 560, 583, 601, 643, 661, 709, 732, 767, 794, 861, 864, 884, 891, 913, 924, 934, 970, 975, 976, 1004, 1021, 1047, 1064, 1073, 1101, 1170, 1196, 1220, 1230, 1248, 1274, 1301, 1306, 1325, 1365, 1379, 1392, 1402, 1410, 1457, 1475, 1481, 1491, 1500, 1523, 1567, 1591, 1618, 1621, 3052, 3064, 3071, 3105, 3115, 3133, 3172, 3187, 3266
Zero-point energy: 524.7 kJ/mol
Entropy at 298.15 K (vibrations below 60 cm^-1 counted as 60): 491.5 J/(mol K)
Rotational constants (GHz): 0.728, 0.450, 0.362